Effects of one substituent, computed (isolated molecules, 298.15 K, from a machine-learned potential, ±2 kJ/mol):

**Deprotonation enthalpy**

substituent: molecule; product; deprotonation enthalpy (kJ/mol)
- difluoromethyl: O=C(O)CCC(F)F; O=C(O)[CH-]CC(F)F; 1502
- 2-hydroxyethyl: O=C(O)CCCCO; O=C(O)[CH-]CCCO; 1494
- mercapto: O=C(O)CCS; O=C(O)[CH-]CS; 1507
- chloromethyl: O=C(O)CCCCl; O=C(O)[CH-]CCCl; 1508
- nitroamino: O=C(O)CCN[N+](=O)[O-]; O=C(O)[CH-]CN[N+](=O)[O-]; 1459
- 2-thienyl: O=C(O)CCc1cccs1; O=C(O)[CH-]Cc1cccs1; 1519
- phosphonooxy: O=C(O)CCOP(=O)(O)O; O=C(O)[CH-]COP(=O)(O)O; 1418
- fluoro: O=C(O)CCF; O=C(O)[CH-]CF; 1495

**Hydrolysis of the C(=O)-N bond with O**

substituent: molecule; product; reaction enthalpy (kJ/mol)
- allyl: C=CCCNC(=O)CS(C)=O; C=CCCN + CS(=O)CC(=O)O; 41
- trifluoromethoxy: CS(=O)CC(=O)NCOC(F)(F)F; CS(=O)CC(=O)O + NCOC(F)(F)F; 20
- methoxycarbonyl: COC(=O)CNC(=O)CS(C)=O; COC(=O)CN + CS(=O)CC(=O)O; 41
- ethyl: CCCNC(=O)CS(C)=O; CCCN + CS(=O)CC(=O)O; 42
- carboxymethyl: CS(=O)CC(=O)NCCC(=O)O; CS(=O)CC(=O)O + NCCC(=O)O; 40
- isopropenyl: C=C(C)CNC(=O)CS(C)=O; C=C(C)CN + CS(=O)CC(=O)O; 37
- H: CNC(=O)CS(C)=O; CN + CS(=O)CC(=O)O; 40